**Calculated conformers of CCCC(=O)NCC(C)=O (gas phase, atoms numbered as in the SMILES, hydrogens last, ±0.4 kJ/mol)**

| conformer | shape | energy above the lowest (kJ/mol) |
| --- | --- | --- |
| 1 | C1-C2-C3-C4 -66°; C2-C3-C4-O5 -40°; C3-C4-N6-C7 177°; C4-N6-C7-C8 -180°; N6-C7-C8-C9 -177° | 0.00 |
| 2 | C1-C2-C3-C4 -64°; C2-C3-C4-O5 -45°; C3-C4-N6-C7 180°; C4-N6-C7-C8 178°; N6-C7-C8-C9 176° | 0.03 |
| 3 | C1-C2-C3-C4 176°; C2-C3-C4-O5 -55°; C3-C4-N6-C7 -180°; C4-N6-C7-C8 -179°; N6-C7-C8-C9 175° | 1.92 |
| 4 | C1-C2-C3-C4 59°; C2-C3-C4-O5 -108°; C3-C4-N6-C7 -177°; C4-N6-C7-C8 179°; N6-C7-C8-C9 179° | 4.23 |
| 5 | C1-C2-C3-C4 -68°; C2-C3-C4-O5 -53°; C3-C4-N6-C7 -171°; C4-N6-C7-C8 74°; N6-C7-C8-C9 -165° | 4.39 |